# Isomers (computed, isolated molecules, 298.15 K, from a machine-learned potential, ±0.012 eV)

## C11H15BO6S2

isomer: relative enthalpy (eV)
- CS(=O)(=O)[C@@]1(Oc2ccoc2)C[C@@H]2CC[C@@]2(B(O)O)S1: 0.975
- CS(=O)(=O)[C@@]1(Oc2ccoc2)C[C@H]2CC[C@@]2(B(O)O)S1: 0.084
- CS(=O)(=O)[C@@]1(Oc2ccoc2)C[C@@H]2CC[C@]2(B(O)O)S1: 0.000

## C10H10N2O4S

- CS(=O)(=O)[C@@H]1C(=O)NC(=O)[C@@H]1c1ccncc1: 0.190
- CS(=O)(=O)[C@@H]1C(=O)NC(=O)[C@H]1c1ccncc1: 0.000

## C10H18Si

- C=C(C)/C=C\C=C/[Si](C)(C)C: 0.279
- C=C(C)/C=C\C=C\[Si](C)(C)C: 0.193
- C=C(C)/C=C/C=C\[Si](C)(C)C: 0.065
- C=C(C)/C=C/C=C/[Si](C)(C)C: 0.000